Bond strengths, computed (gas phase, 298.15 K, ±2 kJ/mol):

O=Cc1nc(CO)cnc1Cl:

bond,radicals formed,bond dissociation enthalpy (kJ/mol)
C-C,[CH]=O + OCc1cnc(Cl)[c]n1,378
C-C,O=Cc1n[c]cnc1Cl + [CH2]O,410
C-O,[CH2]c1cnc(Cl)c(C=O)n1 + [OH],345
C-Cl,O=Cc1[c]ncc(CO)n1 + [Cl],379
C-H,O=[C]c1nc(CO)cnc1Cl + [H],382
C-H,O=Cc1nc([CH]O)cnc1Cl + [H],328
O-H,[O]Cc1cnc(Cl)c(C=O)n1 + [H],443
C-H,O=Cc1nc(CO)[c]nc1Cl + [H],452

CP(C)C(O)CC=O:

bond,radicals formed,bond dissociation enthalpy (kJ/mol)
C-P,[CH3] + C[P]C(O)CC=O,316
C-P,C[P]C + O=CC[CH]O,283
C-O,CP(C)[CH]CC=O + [OH],382
C-C,CP(C)[CH]O + [CH2]C=O,325
C-C,[CH2]C(O)P(C)C + [CH]=O,355
C-H,[CH2]P(C)C(O)CC=O + [H],413
C-H,CP(C)[C](O)CC=O + [H],380
O-H,CP(C)C([O])CC=O + [H],414
C-H,CP(C)C(O)[CH]C=O + [H],383
C-H,CP(C)C(O)C[C]=O + [H],377

OCCc1ccc(F)cc1:

bond,radicals formed,bond dissociation enthalpy (kJ/mol)
C-O,[OH] + [CH2]Cc1ccc(F)cc1,400
C-C,[CH2]O + [CH2]c1ccc(F)cc1,316
C-C,[CH2]CO + Fc1cc[c]cc1,438
C-F,OCCc1cc[c]cc1 + [F],529
O-H,[O]CCc1ccc(F)cc1 + [H],443
C-H,O[CH]Cc1ccc(F)cc1 + [H],399
C-H,OC[CH]c1ccc(F)cc1 + [H],378
C-H,OCCc1[c]cc(F)cc1 + [H],473
C-H,OCCc1c[c]c(F)cc1 + [H],482

Nc1cccc(C=CCC(=O)O)c1:

bond,radicals formed,bond dissociation enthalpy (kJ/mol)
C-N,[NH2] + O=C(O)CC=Cc1c[c]ccc1,436
C-C,Nc1c[c]ccc1 + [CH]=CCC(=O)O,488
C-C,[CH]=Cc1cccc(N)c1 + [CH2]C(=O)O,405
C-C,[CH2]C=Cc1cccc(N)c1 + O=[C]O,307
C-O,Nc1cccc(C=CC[C]=O)c1 + [OH],456
N-H,[NH]c1cccc(C=CCC(=O)O)c1 + [H],380
C-H,Nc1[c]ccc(C=CCC(=O)O)c1 + [H],475
C-H,Nc1c[c]cc(C=CCC(=O)O)c1 + [H],471
C-H,Nc1cc[c]c(C=CCC(=O)O)c1 + [H],474
C-H,Nc1cccc([C]=CCC(=O)O)c1 + [H],437
C-H,Nc1cccc(C=[C]CC(=O)O)c1 + [H],462
C-H,Nc1cccc(C=C[CH]C(=O)O)c1 + [H],321
O-H,Nc1cccc(C=CCC([O])=O)c1 + [H],459
C-H,Nc1[c]c(C=CCC(=O)O)ccc1 + [H],473